Computed proton affinities of OB(O)C1CCNC1 (isolated molecules, 298.15 K, ±0.5 kcal/mol):

ion formed,atom,proton affinity (kcal/mol)
OB(O)C1CC[NH2+]C1,N,229.2